Bond strengths, calculated (isolated molecules, 298.15 K, ±2 kJ/mol):

**C[Si](C)(C)C1CCC=CC1CC(=O)O**

{"bond": "C-Si", "radicals_formed": "[CH3] (methyl radical) + C[Si](C)C1CCC=CC1CC(=O)O", "bond_dissociation_enthalpy_kj_per_mol": 386.1}
{"bond": "C-Si", "radicals_formed": "C[Si](C)C + O=C(O)CC1[CH]CCC=C1", "bond_dissociation_enthalpy_kj_per_mol": 364.6}
{"bond": "C-C", "radicals_formed": "C[Si](C)(C)C1[CH]C=CCC1 + [CH2]C(=O)O", "bond_dissociation_enthalpy_kj_per_mol": 285.1}
{"bond": "C-C", "radicals_formed": "[CH2]C1C=CCCC1[Si](C)(C)C + O=[C]O", "bond_dissociation_enthalpy_kj_per_mol": 393.1}
{"bond": "C-O", "radicals_formed": "C[Si](C)(C)C1CCC=CC1C[C]=O + [OH] (hydroxyl radical)", "bond_dissociation_enthalpy_kj_per_mol": 457.1}
{"bond": "C-H", "radicals_formed": "[CH2][Si](C)(C)C1CCC=CC1CC(=O)O + [H] (hydrogen atom)", "bond_dissociation_enthalpy_kj_per_mol": 423.3}
{"bond": "C-H", "radicals_formed": "C[Si](C)(C)[C]1CCC=CC1CC(=O)O + [H] (hydrogen atom)", "bond_dissociation_enthalpy_kj_per_mol": 393.3}
{"bond": "C-H", "radicals_formed": "C[Si](C)(C)C1[CH]CC=CC1CC(=O)O + [H] (hydrogen atom)", "bond_dissociation_enthalpy_kj_per_mol": 399.5}
{"bond": "C-H", "radicals_formed": "C[Si](C)(C)C1C[CH]C=CC1CC(=O)O + [H] (hydrogen atom)", "bond_dissociation_enthalpy_kj_per_mol": 355.2}
{"bond": "C-H", "radicals_formed": "C[Si](C)(C)C1CC[C]=CC1CC(=O)O + [H] (hydrogen atom)", "bond_dissociation_enthalpy_kj_per_mol": 457.0}
{"bond": "C-H", "radicals_formed": "C[Si](C)(C)C1CCC=[C]C1CC(=O)O + [H] (hydrogen atom)", "bond_dissociation_enthalpy_kj_per_mol": 456.4}
{"bond": "C-H", "radicals_formed": "C[Si](C)(C)C1CCC=C[C]1CC(=O)O + [H] (hydrogen atom)", "bond_dissociation_enthalpy_kj_per_mol": 339.3}
{"bond": "C-H", "radicals_formed": "C[Si](C)(C)C1CCC=CC1[CH]C(=O)O + [H] (hydrogen atom)", "bond_dissociation_enthalpy_kj_per_mol": 391.5}
{"bond": "O-H", "radicals_formed": "C[Si](C)(C)C1CCC=CC1CC([O])=O + [H] (hydrogen atom)", "bond_dissociation_enthalpy_kj_per_mol": 457.5}

**CCc1ccncc1C(C)C**

{"bond": "C-C", "radicals_formed": "[CH3] (methyl radical) + [CH2]c1ccncc1C(C)C", "bond_dissociation_enthalpy_kj_per_mol": 330.4}
{"bond": "C-C", "radicals_formed": "[CH2]C (ethyl radical) + CC(C)c1[c]ccnc1", "bond_dissociation_enthalpy_kj_per_mol": 418.5}
{"bond": "C-C", "radicals_formed": "CCc1[c]cncc1 + C[CH]C (isopropyl radical)", "bond_dissociation_enthalpy_kj_per_mol": 417.7}
{"bond": "C-C", "radicals_formed": "C[CH]c1cnccc1CC + [CH3] (methyl radical)", "bond_dissociation_enthalpy_kj_per_mol": 318.5}
{"bond": "C-H", "radicals_formed": "[CH2]Cc1ccncc1C(C)C + [H] (hydrogen atom)", "bond_dissociation_enthalpy_kj_per_mol": 424.5}
{"bond": "C-H", "radicals_formed": "C[CH]c1ccncc1C(C)C + [H] (hydrogen atom)", "bond_dissociation_enthalpy_kj_per_mol": 368.8}
{"bond": "C-H", "radicals_formed": "CCc1[c]cncc1C(C)C + [H] (hydrogen atom)", "bond_dissociation_enthalpy_kj_per_mol": 470.9}
{"bond": "C-H", "radicals_formed": "CCc1c[c]ncc1C(C)C + [H] (hydrogen atom)", "bond_dissociation_enthalpy_kj_per_mol": 449.6}
{"bond": "C-H", "radicals_formed": "CCc1ccn[c]c1C(C)C + [H] (hydrogen atom)", "bond_dissociation_enthalpy_kj_per_mol": 441.9}
{"bond": "C-H", "radicals_formed": "CCc1ccncc1[C](C)C + [H] (hydrogen atom)", "bond_dissociation_enthalpy_kj_per_mol": 379.5}
{"bond": "C-H", "radicals_formed": "[CH2]C(C)c1cnccc1CC + [H] (hydrogen atom)", "bond_dissociation_enthalpy_kj_per_mol": 423.8}